**Vibrations, computed (gas phase, harmonic)**

C#CNC(=S)Nc1cccs1, C7H6N2S2

Frequencies (harmonic, cm-1): 34, 75, 101, 106, 163, 265, 286, 313, 398, 428, 444, 492, 513, 551, 560, 574, 632, 665, 689, 698, 705, 758, 807, 856, 907, 909, 1071, 1075, 1100, 1212, 1271, 1296, 1374, 1387, 1484, 1516, 1548, 1625, 2198, 3205, 3226, 3254, 3466, 3539, 3629
Zero-point energy: 307 kJ/mol
Entropy at 298.15 K (vibrations below 60 cm^-1 counted as 60): 432.7 J/(mol K)
Rotational constants (GHz): 1.483, 0.580, 0.417

C=CC=C=CC(F)(F)F, C6H5F3

Frequencies (harmonic, cm-1): 36, 64, 128, 163, 192, 324, 377, 397, 454, 530, 558, 597, 665, 702, 797, 859, 897, 929, 934, 1017, 1102, 1169, 1178, 1189, 1290, 1311, 1322, 1419, 1486, 1671, 2026, 3152, 3154, 3182, 3183, 3250
Zero-point energy: 249 kJ/mol
Entropy at 298.15 K (vibrations below 60 cm^-1 counted as 60): 393.6 J/(mol K)
Rotational constants (GHz): 4.415, 0.671, 0.660

FC(F)(F)Oc1nnsn1, C2F3N3OS

Frequencies (harmonic, cm-1): 45, 78, 138, 271, 351, 367, 449, 546, 549, 626, 628, 711, 743, 745, 846, 891, 938, 1060, 1223, 1240, 1263, 1314, 1385, 1542
Zero-point energy: 107 kJ/mol
Entropy at 298.15 K (vibrations below 60 cm^-1 counted as 60): 378.1 J/(mol K)
Rotational constants (GHz): 3.189, 0.714, 0.649